Calculated bond lengths and angles (isolated molecules, atoms numbered as in the SMILES, hydrogens last):

NS(=O)(=O)[C@]1(/C=N\O)S[C@@H](Cl)Sc2c(Cl)c(C(=O)O)cc(O)c21

bond: length (Å)
N1-S2: 1.612
S2=O3: 1.427
S2=O4: 1.435
S2-C5: 1.863
C5-C6: 1.529
C6=N7: 1.273
N7-O8: 1.398
C5-S9: 1.812
S9-C10: 1.799
C10-Cl11: 1.769
C10-S12: 1.789
S12-C13: 1.765
C13:C14: 1.406
C14-Cl15: 1.727
C14:C16: 1.391
C16-C17: 1.494
C17=O18: 1.203
C17-O19: 1.341
C16:C20: 1.384
C20:C21: 1.386
C21-O22: 1.355
C21:C23: 1.413
C23-C5: 1.531
C23:C13: 1.412

angle: value (degrees)
N1-S2-O3: 106.4
N1-S2-O4: 107.2
N1-S2-C5: 111.4
O3-S2-O4: 121.1
O3-S2-C5: 105.0
O4-S2-C5: 105.7
S2-C5-C6: 115.9
S2-C5-S9: 109.9
S2-C5-C23: 106.0
C6-C5-S9: 102.3
C6-C5-C23: 107.3
S9-C5-C23: 115.8
C5-C6-N7: 132.4
C6-N7-O8: 114.6

Fc1ccc(/C=C/Cc2ccccc2)cc1

bond: length (Å)
F1-C2: 1.344
C2:C3: 1.381
C3:C4: 1.391
C4:C5: 1.397
C5-C6: 1.468
C6=C7: 1.337
C7-C8: 1.505
C8-C9: 1.502
C9:C10: 1.395
C10:C11: 1.390
C11:C12: 1.391
C12:C13: 1.390
C13:C14: 1.391
C5:C15: 1.400
C15:C16: 1.387
C16:C2: 1.385
C14:C9: 1.393

angle: value (degrees)
F1-C2-C3: 119.1
F1-C2-C16: 118.8
C3-C2-C16: 122.1
C2-C3-C4: 118.3
C3-C4-C5: 121.6
C4-C5-C6: 118.7
C4-C5-C15: 118.1
C6-C5-C15: 123.2
C5-C6-C7: 126.2
C6-C7-C8: 125.3
C7-C8-C9: 114.5
C8-C9-C10: 120.5
C8-C9-C14: 120.8
C10-C9-C14: 118.7

O=C[C@H](CS)c1ccc([N+](=O)[O-])cc1

bond: length (Å)
O1=C2: 1.205
C2-C3: 1.517
C3-C4: 1.525
C4-S5: 1.810
C3-C6: 1.511
C6:C7: 1.398
C7:C8: 1.387
C8:C9: 1.387
C9-N10: 1.469
N10=O11: 1.221
N10-O12: 1.222
C9:C13: 1.385
C13:C14: 1.389
C14:C6: 1.394

angle: value (degrees)
O1-C2-C3: 124.1
C2-C3-C4: 111.2
C2-C3-C6: 108.6
C4-C3-C6: 112.7
C3-C4-S5: 113.3
C3-C6-C7: 119.8
C3-C6-C14: 121.0
C7-C6-C14: 119.3
C6-C7-C8: 120.8
C7-C8-C9: 118.4
C8-C9-N10: 118.8
C8-C9-C13: 122.4
N10-C9-C13: 118.8
C9-N10-O11: 117.5

CO[C@H]1N[C@H]2CC[C@@](C)(Br)[C@]2(NS(=O)(=O)[C@@H]2CC[C@@H](C)C2)[C@@H]1N

bond: length (Å)
C1-O2: 1.411
O2-C3: 1.396
C3-N4: 1.480
N4-C5: 1.457
C5-C6: 1.524
C6-C7: 1.558
C7-C8: 1.552
C8-C9: 1.527
C8-Br10: 1.962
C8-C11: 1.548
C11-N12: 1.482
N12-S13: 1.654
S13=O14: 1.431
S13=O15: 1.433
S13-C16: 1.777
C16-C17: 1.549
C17-C18: 1.530
C18-C19: 1.526
C19-C20: 1.517
C19-C21: 1.529
C11-C22: 1.542
C22-N23: 1.463
C22-C3: 1.555
C11-C5: 1.532
C21-C16: 1.540

angle: value (degrees)
C1-O2-C3: 113.0
O2-C3-N4: 112.1
O2-C3-C22: 107.9
N4-C3-C22: 107.1
C3-N4-C5: 105.2
N4-C5-C6: 122.3
N4-C5-C11: 101.8
C6-C5-C11: 104.9
C5-C6-C7: 102.9
C6-C7-C8: 106.4
C7-C8-C9: 110.7
C7-C8-Br10: 110.1
C7-C8-C11: 100.9
C9-C8-Br10: 103.7

C=C[C@H](CC(C)=O)S/C=C/P(C)C

bond: length (Å)
C1=C2: 1.333
C2-C3: 1.496
C3-C4: 1.522
C4-C5: 1.521
C5-C6: 1.501
C5=O7: 1.211
C3-S8: 1.834
S8-C9: 1.747
C9=C10: 1.340
C10-P11: 1.811
P11-C12: 1.840
P11-C13: 1.839

angle: value (degrees)
C1-C2-C3: 125.6
C2-C3-C4: 115.2
C2-C3-S8: 109.9
C4-C3-S8: 111.0
C3-C4-C5: 110.3
C4-C5-C6: 117.0
C4-C5-O7: 120.1
C6-C5-O7: 122.8
C3-S8-C9: 100.1
S8-C9-C10: 123.4
C9-C10-P11: 120.7
C10-P11-C12: 99.6
C10-P11-C13: 98.9
C12-P11-C13: 98.4

C=C[C@H](CC(C)=O)S/C=C\P(C)C

bond: length (Å)
C1=C2: 1.333
C2-C3: 1.495
C3-C4: 1.521
C4-C5: 1.523
C5-C6: 1.499
C5=O7: 1.211
C3-S8: 1.836
S8-C9: 1.750
C9=C10: 1.342
C10-P11: 1.814
P11-C12: 1.837
P11-C13: 1.839

angle: value (degrees)
C1-C2-C3: 125.5
C2-C3-C4: 115.7
C2-C3-S8: 110.0
C4-C3-S8: 110.2
C3-C4-C5: 110.3
C4-C5-C6: 117.3
C4-C5-O7: 119.9
C6-C5-O7: 122.8
C3-S8-C9: 100.0
S8-C9-C10: 122.6
C9-C10-P11: 124.5
C10-P11-C12: 98.5
C10-P11-C13: 101.5
C12-P11-C13: 99.2